Bond dissociation enthalpy by substituent (calculated, isolated molecules, 298.15 K, ±2 kJ/mol)

substituent,molecule,product,bond dissociation enthalpy (kJ/mol)
H,FC(F)(F)c1ccon1,FC(F)(F)c1[c]con1 + [H],514.9
acetoxy,CC(=O)Oc1cc(C(F)(F)F)no1,CC(=O)Oc1[c]c(C(F)(F)F)no1 + [H],515.9
vinyl,C=Cc1cc(C(F)(F)F)no1,C=Cc1[c]c(C(F)(F)F)no1 + [H],513.9
carbamoyl,NC(=O)c1cc(C(F)(F)F)no1,NC(=O)c1[c]c(C(F)(F)F)no1 + [H],520.0
chloro,FC(F)(F)c1cc(Cl)on1,FC(F)(F)c1[c]c(Cl)on1 + [H],518.6